Computed reaction enthalpies from bond strengths (isolated molecules, 298.15 K, bond dissociation enthalpies in kJ/mol, ±2 kJ/mol)

N#CC1CCC(C2CC2)C1 + methane (C) -> acetonitrile (CC#N) + cyclopropylcyclopentane (C1CCC(C2CC2)C1); broken C-C in N#CC1CCC(C2CC2)C1 494.4, C-H in methane (C) 438.0; formed C-C in acetonitrile (CC#N) 511.7, C-H in cyclopropylcyclopentane (C1CCC(C2CC2)C1) 402.5; ΔH 932.4 - 914.2 = 18.2 kJ/mol

CC(Cl)P(C)C + water (O) -> CP(C)C(C)(O)Cl + hydrogen ([H][H]); broken C-H in CC(Cl)P(C)C 391.0, O-H in water (O) 496.4; formed C-O in CP(C)C(C)(O)Cl 382.4, H-H in hydrogen ([H][H]) 435.4; ΔH 887.4 - 817.8 = 69.6 kJ/mol

CC(=O)N1CCC(C(C)(C)C)C1 + hydrogen bromide (Br) -> bromomethane (CBr) + CC(C)(C)C1CCN(C=O)C1; broken C-C in CC(=O)N1CCC(C(C)(C)C)C1 366.0, Br-H in hydrogen bromide (Br) 364.7; formed C-Br in bromomethane (CBr) 293.5, C-H in CC(C)(C)C1CCN(C=O)C1 392.6; ΔH 730.7 - 686.1 = 44.6 kJ/mol